Electron affinities of radicals (computed, gas phase, 298.15 K, machine-learned potential, ±2 kJ/mol)

| radical | anion | electron affinity (kJ/mol) |
| --- | --- | --- |
| C=CCC([NH])CCC | C=CCC([NH-])CCC | 99 |
| C=CCC([NH])CC1CC1 | C=CCC([NH-])CC1CC1 | 102 |
| C=CCC([NH])CC(=O)OC | C=CCC([NH-])CC(=O)OC | 117 |
| C=CCC([NH])CF | C=CCC([NH-])CF | 126 |
| C=CCC([NH])C(F)F | C=CCC([NH-])C(F)F | 144 |
| C=CC([NH])CCO | C=CC([NH-])CCO | 166 |
| C=CCC(N)[CH]C(=O)OC | C=CCC(N)[CH-]C(=O)OC | 182 |
| C=CCC(N)[CH]C(=O)O | C=CCC(N)[CH-]C(=O)O | 189 |
| C=CC(N)CC[O] | C=CC(N)CC[O-] | 215 |
| C=CCC(N)CC([O])=O | C=CCC(N)CC(=O)[O-] | 347 |